Computed geometry and vibrations (gas phase, Å, at the energy minimum)

N[C@H]1C[C@H](NC(=O)Nc2cccc(S(N)(=O)=O)c2S)[C@@H]2CCC[C@H]21, C15H22N4O3S2

46
N[C@H]1C[C@H](NC(=O)Nc2cccc(S(N)(=O)=O)c2S)[C@@H]2CCC[C@H]21
H 2.886 -4.142 0.977
N -0.771 -1.698 -1.360
C -0.108 4.656 -2.051
H -1.960 -3.749 -0.576
H -2.174 4.602 1.511
C -0.337 -4.234 0.844
C 0.366 -1.939 0.844
C -0.342 4.236 -0.748
H 0.018 3.052 1.827
O -0.238 6.751 -0.155
C -1.505 -3.344 0.328
H -2.286 -3.320 1.086
H 0.161 -5.202 2.576
H 0.035 5.708 -2.246
C 2.195 -3.382 1.336
H 0.104 4.028 -4.087
S -0.404 5.497 0.497
C -0.706 -0.493 -2.004
C -0.463 1.933 -1.486
H -0.951 -2.458 -1.993
H 3.100 -1.535 2.095
N -0.613 0.588 -1.149
C -0.518 2.878 -0.444
C 2.752 -1.940 1.146
H -0.596 -3.788 2.829
N -0.583 -4.608 2.234
H 3.605 -1.934 0.469
O -0.733 -0.409 -3.219
H -0.517 0.391 -0.166
H 1.096 -3.393 -0.498
O 0.455 5.099 1.568
H -1.658 -1.171 0.449
H -2.599 5.825 0.424
H 1.553 -0.087 1.018
H -0.284 -5.163 0.278
C -0.955 -1.915 0.067
C -0.070 3.712 -3.069
H 2.009 -3.577 2.394
H 0.114 -1.864 1.911
C -0.246 2.365 -2.800
H -0.217 1.628 -3.584
H 1.714 -0.957 -0.508
C 0.880 -3.344 0.577
S -0.880 2.284 1.193
N -1.922 5.492 1.097
C 1.591 -1.079 0.569

Vibrational wavenumbers, cm⁻¹: 15, 20, 29, 49, 62, 74, 85, 89, 122, 143, 158, 175, 197, 211, 227, 246, 263, 269, 285, 286, 304, 317, 320, 337, 357, 404, 434, 442, 460, 466, 478, 502, 519, 528, 559, 570, 578, 590, 605, 631, 674, 686, 722, 735, 760, 762, 772, 791, 816, 819, 864, 873, 878, 890, 901, 908, 935, 946, 947, 963, 990, 1004, 1010, 1028, 1040, 1063, 1072, 1103, 1106, 1110, 1134, 1136, 1156, 1174, 1186, 1198, 1203, 1219, 1225, 1247, 1266, 1275, 1285, 1295, 1301, 1313, 1317, 1326, 1328, 1332, 1344, 1369, 1381, 1390, 1399, 1411, 1426, 1438, 1458, 1492, 1494, 1495, 1503, 1521, 1568, 1596, 1625, 1627, 1659, 1762, 2670, 2983, 2999, 3036, 3044, 3048, 3061, 3068, 3077, 3092, 3101, 3114, 3119, 3200, 3227, 3252, 3488, 3502, 3577, 3588, 3626, 3640
Zero-point energy: 235.8 kcal/mol
Entropy at 298.15 K (vibrations below 60 cm^-1 counted as 60): 667.2 J/(mol K)
Rotational constants (GHz): 0.416, 0.102, 0.093

N#Cc1ccc([C@H]2N[C@H]2Br)cc1, C9H7BrN2

19
N#Cc1ccc([C@H]2N[C@H]2Br)cc1
H -2.573 -1.026 0.608
C 0.754 1.014 0.341
C 3.159 -0.825 -1.815
H -2.018 1.846 0.409
C 1.942 0.619 -0.251
C -0.450 -0.619 -0.953
H -2.595 0.982 2.718
H 0.735 -1.809 -2.295
C 1.933 -0.406 -1.200
C -1.707 0.839 0.661
C -0.450 0.392 0.003
C 0.734 -1.023 -1.554
H -1.379 -1.093 -1.240
H 2.876 1.090 0.018
C -2.083 0.352 2.008
N 4.148 -1.163 -2.313
H 0.760 1.797 1.086
Br -0.943 -0.886 2.913
N -2.845 -0.080 0.856

Vibrational wavenumbers, cm⁻¹: 25, 43, 102, 128, 197, 227, 299, 334, 405, 410, 476, 519, 551, 564, 624, 654, 689, 758, 807, 835, 853, 864, 905, 976, 990, 1040, 1075, 1094, 1131, 1139, 1168, 1199, 1220, 1240, 1283, 1313, 1314, 1338, 1416, 1438, 1552, 1610, 1663, 2282, 3141, 3187, 3188, 3203, 3211, 3212, 3502
Zero-point energy: 87.8 kcal/mol
Entropy at 298.15 K (vibrations below 60 cm^-1 counted as 60): 432.5 J/(mol K)
Rotational constants (GHz): 1.480, 0.354, 0.321

O=C1NC(=O)[C@H](c2ccc(Cl)cc2)[C@@H]1F, C10H7ClFNO2

22
O=C1NC(=O)[C@H](c2ccc(Cl)cc2)[C@@H]1F
C -1.147 -0.126 1.560
H -2.129 0.301 1.402
C 0.548 1.666 -1.227
H -1.629 -0.869 3.524
O -0.533 0.413 -4.288
H 1.860 -0.463 0.044
H -1.407 1.283 -0.582
C -0.876 -0.780 2.756
C -0.175 -0.008 0.571
C 1.089 -0.551 0.796
H -1.778 -0.567 -2.038
C 1.375 -1.206 1.986
O 1.248 2.399 -0.584
C -0.290 0.609 -3.129
N 0.512 1.609 -2.615
H 2.353 -1.626 2.165
C -0.504 0.680 -0.721
Cl 0.741 -2.130 4.440
C 0.387 -1.316 2.956
H 1.039 2.241 -3.197
C -0.753 -0.225 -1.930
F 0.070 -1.333 -1.888

Vibrational wavenumbers, cm⁻¹: 33, 40, 56, 124, 132, 152, 224, 261, 288, 328, 350, 402, 414, 482, 508, 542, 619, 638, 647, 661, 701, 733, 752, 776, 832, 838, 858, 904, 954, 963, 980, 986, 1037, 1120, 1126, 1127, 1191, 1203, 1214, 1253, 1288, 1308, 1329, 1345, 1366, 1375, 1379, 1444, 1535, 1624, 1650, 1817, 1859, 3044, 3132, 3178, 3196, 3216, 3217, 3620
Zero-point energy: 97.7 kcal/mol
Entropy at 298.15 K (vibrations below 60 cm^-1 counted as 60): 469.7 J/(mol K)
Rotational constants (GHz): 1.476, 0.254, 0.242

COC(=O)c1ccc(S)cn1, C7H7NO2S

18
COC(=O)c1ccc(S)cn1
C 1.803 1.634 0.128
N 0.439 -0.626 -0.777
C -1.389 -0.215 0.782
C 1.615 -0.285 -1.290
H 2.331 2.511 0.478
H 2.004 -0.930 -2.069
H -3.542 -2.502 0.189
H 3.960 0.247 -2.431
C -0.066 0.147 0.186
C -3.215 -1.643 0.762
O -1.893 0.411 1.684
H -3.116 -1.896 1.814
C 0.578 1.281 0.670
C 2.343 0.836 -0.878
O -1.943 -1.284 0.214
H -3.916 -0.819 0.660
H 0.113 1.860 1.453
S 3.894 1.272 -1.576

Vibrational wavenumbers, cm⁻¹: 45, 72, 131, 147, 154, 167, 260, 292, 300, 343, 410, 476, 483, 530, 641, 712, 755, 801, 851, 874, 932, 941, 998, 1013, 1036, 1134, 1145, 1171, 1185, 1228, 1266, 1325, 1356, 1410, 1479, 1497, 1506, 1508, 1603, 1620, 1771, 2713, 3066, 3147, 3161, 3182, 3191, 3225
Zero-point energy: 81.8 kcal/mol
Entropy at 298.15 K (vibrations below 60 cm^-1 counted as 60): 428.1 J/(mol K)
Rotational constants (GHz): 3.499, 0.437, 0.389